Isomers, computed (gas phase, 298.15 K)

C12H20 (±2 kJ/mol)

isomer	relative enthalpy (kJ/mol)
CC(C)(C)CC=C=CC1CCC1	106
CC(C)(C)C=C=CCC1CCC1	103
C=CC[C@H](C=C)C[C@@H](C=C)CC	70
C=CC(C=C)C[C@H](C=C)C(C)C	67
C=C(/C=C/C(C)(C)C)C1CCC1	44
CC/C=C/C=C/C=C/C(C)(C)C	0

C4H9NO2S (±0.8 kJ/mol)

isomer	relative enthalpy (kJ/mol)
C/N=C(/C)S(C)(=O)=O	17
C/N=C(\C)S(C)(=O)=O	0

C5H10N2OS (±0.8 kJ/mol)

isomer	relative enthalpy (kJ/mol)
CS[N@]1C[C@@H]1NC(C)=O	5
CS[N@]1C[C@H]1NC(C)=O	0

C11H15ClN2S (±3 kJ/mol)

isomer	relative enthalpy (kJ/mol)
Cl[C@H](S[C@H]1CCCCN1)c1ccccn1	56
CC(C)(C)NC(=S)Nc1ccc(Cl)cc1	0

C10H18O2 (±0.9 kJ/mol)

isomer	relative enthalpy (kJ/mol)
CC[C@H]1CCCC[C@H]1OC(C)=O	0
CC[C@H]1CCCC[C@@H]1OC(C)=O	0

C8H9F3O3 (±1 kJ/mol)

isomer	relative enthalpy (kJ/mol)
O=C(O)C[C@H]1CC[C@@H](C(F)(F)F)C1=O	10
O=C(O)C[C@H]1CC[C@H](C(F)(F)F)C1=O	0

C10H14O2 (±0.9 kJ/mol)

isomer	relative enthalpy (kJ/mol)
C=C(C)C(=O)/C=C/[C@H](O)C(=C)C	1
C=C(C)C(=O)/C=C\[C@H](O)C(=C)C	0

C10H21N2P (±1 kJ/mol)

isomer	relative enthalpy (kJ/mol)
CP(C)[C@H]1CC[C@H]2NCN[C@H]2CC1	7
CP(C)C1CC[C@H]2NCN[C@@H]2CC1	5
CP(C)[C@@H]1CC[C@H]2NCN[C@H]2CC1	0